**Calculated tautomeric equilibria (isolated molecules, 298.15 K, from a machine-learned potential, ±0.7 kcal/mol)**

tautomer A                     tautomer B                       ΔH (A to B) (kcal/mol)  ΔG (A to B) (kcal/mol)
O=C(CCO)OCS                    OCC=C(O)OCS                      26.4                    26.0
Cc1cc(N(C)C)ccn1               C=C1C=C(N(C)C)C=CN1              23.3                    24.1
CC(=Cc1cccc2sncc12)c1nn[nH]n1  C=C(Cc1cccc2sncc12)c1nn[nH]n1    2.8                     3.1
CC(=Cc1cccc2sncc12)c1nn[nH]n1  C=C(Cc1cccc2sncc12)c1nnn[nH]1    4.4                     5.1
CC(=Cc1cccc2sncc12)c1nn[nH]n1  CC(Cc1cccc2sncc12)=C1N=NN=N1     22.3                    22.3
CC(=Cc1cccc2sncc12)c1nn[nH]n1  C=C(C=c1cccc2c1=CNS2)c1nn[nH]n1  43.8                    43.4